Reaction enthalpies from bond strengths (computed, gas phase, 298.15 K, bond dissociation enthalpies in kcal/mol, machine-learned potential, ±0.6 kcal/mol):

O=C1OCC(C2CO2)C1CF + BrBr → O=C1OCC(C2CO2)C1Br + FCBr: ΔH 0.5 kcal/mol
  broken: C-C in O=C1OCC(C2CO2)C1CF 87.4, Br-Br in BrBr 46.0
  formed: C-Br in O=C1OCC(C2CO2)C1Br 63.1, C-Br in FCBr 69.8